## Conformers (computed, isolated molecules, atoms numbered as in the SMILES, hydrogens last, from a machine-learned potential, ±0.4 kJ/mol)

### CS/N=C\C=C/C(=O)O

conformer,shape,relative energy (kJ/mol)
1,C1-S2-N3-C4 180°; N3-C4-C5-C6 180°; C5-C6-C7-O8 1°; C6-C7-O9-H16 180°,0.00
2,C1-S2-N3-C4 -179°; N3-C4-C5-C6 -176°; C5-C6-C7-O8 -179°; C6-C7-O9-H16 180°,5.06

### CS/N=C/C=C/C(F)(F)F

conformer,shape,relative energy (kJ/mol)
1,C1-S2-N3-C4 -180°; N3-C4-C5-C6 180°; C5-C6-C7-F8 -121°,0.00
2,C1-S2-N3-C4 -180°; N3-C4-C5-C6 0°; C5-C6-C7-F8 0°,9.38

### CS/N=C\C=C/C(F)(F)F

conformer,shape,relative energy (kJ/mol)
1,C1-S2-N3-C4 180°; N3-C4-C5-C6 -180°; C5-C6-C7-F8 -60°,0.00
2,C1-S2-N3-C4 178°; N3-C4-C5-C6 175°; C5-C6-C7-F8 -11°,1.76

### CS/N=C\C=C\C(F)(F)F

conformer,shape,relative energy (kJ/mol)
1,C1-S2-N3-C4 180°; N3-C4-C5-C6 -180°; C5-C6-C7-F8 -121°,0.00
2,C1-S2-N3-C4 -180°; N3-C4-C5-C6 -1°; C5-C6-C7-F8 120°,6.87

### CS/N=C\C=C\[C@H]1CO1

conformer,shape,relative energy (kJ/mol)
1,C1-S2-N3-C4 -180°; N3-C4-C5-C6 178°; C5-C6-C7-C8 150°,0.00
2,C1-S2-N3-C4 179°; N3-C4-C5-C6 -179°; C5-C6-C7-C8 -66°,2.23

### CS/N=C/C=C/CC(C)=O

conformer,shape,relative energy (kJ/mol)
1,C1-S2-N3-C4 180°; N3-C4-C5-C6 -180°; C5-C6-C7-C8 -132°; C6-C7-C8-C9 168°,0.00
2,C1-S2-N3-C4 -180°; N3-C4-C5-C6 180°; C5-C6-C7-C8 115°; C6-C7-C8-C9 -89°,0.35
3,C1-S2-N3-C4 -180°; N3-C4-C5-C6 180°; C5-C6-C7-C8 111°; C6-C7-C8-C9 48°,3.08